Reaction enthalpies from bond strengths, computed (gas phase, 298.15 K, bond dissociation enthalpies in kcal/mol, machine-learned potential, ±0.6 kcal/mol):

CC(C)C1CCCC(c2ccccc2)O1 + chlorine, ClCl → hydrogen chloride, Cl + CC(C)C1CCCC(c2cccc(Cl)c2)O1; broken H-C in CC(C)C1CCCC(c2ccccc2)O1 112.4, Cl-Cl in chlorine, ClCl 57.8; formed H-Cl in hydrogen chloride, Cl 103.0, C-Cl in CC(C)C1CCCC(c2cccc(Cl)c2)O1 97.2; ΔH 170.2 - 200.2 = -30.0 kcal/mol

CC1CCCC(C(C)C)O1 + hydrogen bromide, Br → bromomethane, CBr + CCC1CCCC(C)O1; broken C-C in CC1CCCC(C(C)C)O1 88.9, Br-H in hydrogen bromide, Br 87.2; formed C-Br in bromomethane, CBr 70.2, C-H in CCC1CCCC(C)O1 100.0; ΔH 176.1 - 170.2 = 5.9 kcal/mol